Conformers (calculated, isolated molecules, atoms numbered as in the SMILES, hydrogens last, ±0.1 kcal/mol):

C[C@@H]1CCC[C@@H](Cc2[nH]nc(/N=N/c3ccccc3)c2S)C1

conformer: shape | relative energy (kcal/mol)
- 1: C5-C6-C7-C8 -171°; C6-C7-C8-N9 77°; N10-C11-N12-N13 174°; N12-N13-C14-C15 -7°; C11-C20-S21-H42 12°; C1 on C2 equatorial; C7 on C6 axial | 0.00
- 2: C5-C6-C7-C8 -180°; C6-C7-C8-N9 -102°; N10-C11-N12-N13 -178°; N12-N13-C14-C15 179°; C11-C20-S21-H42 -5°; C1 on C2 equatorial; C7 on C6 axial | 0.30
- 3: C5-C6-C7-C8 -175°; C6-C7-C8-N9 83°; N10-C11-N12-N13 0°; N12-N13-C14-C15 10°; C11-C20-S21-H42 27°; C1 on C2 axial; C7 on C6 equatorial | 3.50
- 4: C5-C6-C7-C8 -178°; C6-C7-C8-N9 -105°; N10-C11-N12-N13 4°; N12-N13-C14-C15 5°; C11-C20-S21-H42 -160°; C1 on C2 equatorial; C7 on C6 axial | 4.61
- 5: C5-C6-C7-C8 -59°; C6-C7-C8-N9 106°; N10-C11-N12-N13 -8°; N12-N13-C14-C15 175°; C11-C20-S21-H42 156°; C1 on C2 equatorial; C7 on C6 axial | 4.73

C[C@@H]1CCC[C@@H](Cl)[C@@H]1CSc1cccc2cnccc12

- 1: C6-C8-C9-S10 177°; C8-C9-S10-C11 -62°; C9-S10-C11-C12 -59°; C1 on C2 axial; Cl7 on C6 equatorial; C9 on C8 equatorial | 0.00
- 2: C6-C8-C9-S10 67°; C8-C9-S10-C11 65°; C9-S10-C11-C12 76°; C1 on C2 equatorial; Cl7 on C6 axial; C9 on C8 axial | 0.38
- 3: C6-C8-C9-S10 60°; C8-C9-S10-C11 -92°; C9-S10-C11-C12 -59°; C1 on C2 equatorial; Cl7 on C6 axial; C9 on C8 axial | 0.93
- 4: C6-C8-C9-S10 60°; C8-C9-S10-C11 173°; C9-S10-C11-C12 107°; C1 on C2 equatorial; Cl7 on C6 axial; C9 on C8 axial | 1.29
- 5: C6-C8-C9-S10 135°; C8-C9-S10-C11 -63°; C9-S10-C11-C12 108°; C1 on C2 equatorial; Cl7 on C6 axial; C9 on C8 axial | 1.42

C[C@@H]1CCC[C@H](Cl)[C@H]1CSc1cccc2cnccc12

- 1: C6-C8-C9-S10 59°; C8-C9-S10-C11 93°; C9-S10-C11-C12 -116°; C1 on C2 equatorial; Cl7 on C6 equatorial; C9 on C8 equatorial | 0.00
- 2: C6-C8-C9-S10 67°; C8-C9-S10-C11 -169°; C9-S10-C11-C12 104°; C1 on C2 equatorial; Cl7 on C6 equatorial; C9 on C8 equatorial | 0.70
- 3: C6-C8-C9-S10 -142°; C8-C9-S10-C11 67°; C9-S10-C11-C12 -107°; C1 on C2 equatorial; Cl7 on C6 equatorial; C9 on C8 equatorial | 1.50
- 4: C6-C8-C9-S10 -141°; C8-C9-S10-C11 69°; C9-S10-C11-C12 78°; C1 on C2 equatorial; Cl7 on C6 equatorial; C9 on C8 equatorial | 1.86
- 5: C6-C8-C9-S10 -103°; C8-C9-S10-C11 -64°; C9-S10-C11-C12 -83°; C1 on C2 equatorial; Cl7 on C6 equatorial; C9 on C8 equatorial | 2.53

C[C@@H]1CCC[C@@H](Cl)N[C@@H]1CCc1cnccc1/C=N/c1nnn[nH]1

- 1: N8-C9-C10-C11 64°; C9-C10-C11-C12 178°; C10-C11-C12-C13 -6°; C16-C17-C18-N19 178°; C18-N19-C20-N21 -7° | 0.00
- 2: N8-C9-C10-C11 166°; C9-C10-C11-C12 -176°; C10-C11-C12-C13 89°; C16-C17-C18-N19 -169°; C18-N19-C20-N21 14° | 1.57
- 3: N8-C9-C10-C11 73°; C9-C10-C11-C12 65°; C10-C11-C12-C13 25°; C16-C17-C18-N19 164°; C18-N19-C20-N21 15° | 2.97
- 4: N8-C9-C10-C11 -59°; C9-C10-C11-C12 163°; C10-C11-C12-C13 100°; C16-C17-C18-N19 172°; C18-N19-C20-N21 -19°; hydrogen bond N8-H···N19 2.17 Å | 3.49
- 5: N8-C9-C10-C11 63°; C9-C10-C11-C12 54°; C10-C11-C12-C13 71°; C16-C17-C18-N19 180°; C18-N19-C20-N21 8°; hydrogen bond N8-H···N19 2.12 Å | 3.61

C[C@@H]1CCC[C@@H](Cl)N[C@H]1CCc1cnccc1/C=N/c1nnn[nH]1

- 1: N8-C9-C10-C11 -76°; C9-C10-C11-C12 171°; C10-C11-C12-C13 98°; C16-C17-C18-N19 179°; C18-N19-C20-N21 -9° | 0.00
- 2: N8-C9-C10-C11 55°; C9-C10-C11-C12 -179°; C10-C11-C12-C13 -97°; C16-C17-C18-N19 174°; C18-N19-C20-N21 2° | 0.57
- 3: N8-C9-C10-C11 53°; C9-C10-C11-C12 170°; C10-C11-C12-C13 103°; C16-C17-C18-N19 -6°; C18-N19-C20-N21 0° | 3.62
- 4: N8-C9-C10-C11 -66°; C9-C10-C11-C12 -166°; C10-C11-C12-C13 -106°; C16-C17-C18-N19 11°; C18-N19-C20-N21 -6° | 4.52
- 5: N8-C9-C10-C11 -66°; C9-C10-C11-C12 -60°; C10-C11-C12-C13 102°; C16-C17-C18-N19 -179°; C18-N19-C20-N21 5° | 5.09

C[C@@H]1CCC[C@@H](Cn2cnnn2)[C@H](N(C)C)C1

- 1: C5-C6-C7-N8 -70°; C6-C7-N8-C9 -80°; C6-C13-N14-C15 155° | 0.00
- 2: C5-C6-C7-N8 62°; C6-C7-N8-C9 89°; C6-C13-N14-C15 163° | 0.60
- 3: C5-C6-C7-N8 -150°; C6-C7-N8-C9 -113°; C6-C13-N14-C15 -74° | 0.62
- 4: C5-C6-C7-N8 58°; C6-C7-N8-C9 -93°; C6-C13-N14-C15 150° | 0.72
- 5: C5-C6-C7-N8 -65°; C6-C7-N8-C9 -77°; C6-C13-N14-C15 153° | 1.35